Computed reaction enthalpies from bond strengths (isolated molecules, 298.15 K, bond dissociation enthalpies in kcal/mol, machine-learned potential, ±0.5 kcal/mol)

FC(F)c1ccsn1 + Cl -> FC(F)c1nscc1Cl + [H][H]: ΔH 19.8 kcal/mol
  broken: C-H in FC(F)c1ccsn1 117.9, Cl-H in Cl 103.0
  formed: C-Cl in FC(F)c1nscc1Cl 97.0, H-H in [H][H] 104.1